Relaxed molecules, calculated positions (bohr). Atoms in the order of the SMILES, hydrogens last

# CC(=O)O/C=N\O

Positions:
C1 2.343 2.232 -2.414
C2 0.354 2.083 -0.418
O3 -0.701 3.816 0.579
O4 -0.134 -0.403 0.150
C5 -1.925 -0.841 1.950
N6 -2.545 -3.051 2.639
O7 -1.183 -4.904 1.347
H8 2.721 4.196 -2.855
H9 1.705 1.229 -4.091
H10 4.052 1.303 -1.747
H11 -2.833 0.769 2.801
H12 -1.856 -6.429 2.061

Bonds of each atom but hydrogen, with their lengths:
C1: C2 2.822, H8 2.048, H9 2.056, H10 2.056
C2: C1 2.822, O3 2.261, O4 2.596
O3: C2 2.261
O4: C2 2.596, C5 2.577
C5: O4 2.577, N6 2.397, H11 2.035
N6: C5 2.397, O7 2.638
O7: N6 2.638, H12 1.813

# C=C(/C=C/O)[Si](C)(C)C

Positions:
C1 1.085 -4.133 1.409
C2 0.051 -2.251 0.042
C3 -1.547 -2.922 -2.110
C4 -2.698 -1.272 -3.644
O5 -4.187 -1.879 -5.647
Si6 0.720 1.114 0.982
C7 2.830 1.115 3.810
C8 -2.285 2.778 1.819
C9 2.363 2.820 -1.643
H10 0.750 -6.103 0.941
H11 2.285 -3.771 3.023
H12 -1.807 -4.929 -2.481
H13 -2.555 0.751 -3.430
H14 -4.274 -3.687 -5.780
H15 4.633 0.199 3.419
H16 1.958 0.162 5.416
H17 3.224 3.060 4.375
H18 -3.566 2.964 0.218
H19 -3.287 1.759 3.305
H20 -1.873 4.675 2.519
H21 1.193 3.015 -3.326
H22 2.901 4.715 -1.030
H23 4.080 1.820 -2.190

Bonds of each atom but hydrogen, with their lengths:
C1: C2 2.546, H10 2.052, H11 2.044
C2: C1 2.546, C3 2.763, Si6 3.557
C3: C2 2.763, C4 2.530, H12 2.057
C4: C3 2.530, O5 2.569, H13 2.039
O5: C4 2.569, H14 1.815
Si6: C2 3.557, C7 3.528, C8 3.535, C9 3.536
C7: Si6 3.528, H15 2.060, H16 2.061, H17 2.063
C8: Si6 3.535, H18 2.059, H19 2.062, H20 2.064
C9: Si6 3.536, H21 2.059, H22 2.063, H23 2.061

# C=C[C@@H]1CC[C@H](c2cccs2)C1

Positions:
C1 7.183 0.055 3.504
C2 5.396 0.482 1.781
C3 3.021 -1.012 1.506
C4 2.665 -2.195 -1.111
C5 -0.112 -2.991 -1.121
C6 -1.510 -0.979 0.508
C7 -3.364 0.594 -0.934
C8 -5.874 0.959 -0.440
C9 -7.084 2.592 -2.204
C10 -5.465 3.443 -4.019
S11 -2.476 2.271 -3.589
C12 0.623 0.593 1.747
H13 7.005 -1.464 4.860
H14 8.862 1.212 3.601
H15 5.632 2.027 0.448
H16 2.993 -2.513 2.928
H17 3.003 -0.747 -2.546
H18 3.961 -3.753 -1.472
H19 -0.903 -3.126 -3.014
H20 -0.305 -4.841 -0.235
H21 -2.592 -1.934 1.979
H22 -6.819 0.079 1.140
H23 -9.055 3.104 -2.128
H24 -5.860 4.689 -5.578
H25 0.895 2.346 0.690
H26 0.188 1.110 3.690

Bonds of each atom but hydrogen, with their lengths:
C1: C2 2.519, H13 2.044, H14 2.041
C2: C1 2.519, C3 2.819, H15 2.054
C3: C2 2.819, C4 2.894, C12 2.896, H16 2.068
C4: C3 2.894, C5 2.889, H17 2.066, H18 2.058
C5: C4 2.889, C6 2.942, H19 2.056, H20 2.060
C6: C5 2.942, C7 2.827, C12 2.925, H21 2.061
C7: C6 2.827, C8 2.584, S11 3.263
C8: C7 2.584, C9 2.691, H22 2.041
C9: C8 2.691, C10 2.577, H23 2.038
C10: C9 2.577, S11 3.239, H24 2.034
S11: C7 3.263, C10 3.239
C12: C3 2.896, C6 2.925, H25 2.065, H26 2.057